Geometry and vibrations, computed (gas phase, Å, at the energy minimum):

**C=C[C@H](OC(=O)COC(C)=O)C(F)F, C8H10F2O4**

Frequencies (harmonic, cm-1): 20, 38, 53, 61, 65, 82, 95, 123, 146, 225, 246, 275, 303, 312, 364, 395, 435, 497, 562, 600, 604, 639, 667, 757, 784, 860, 889, 955, 964, 995, 1011, 1018, 1052, 1060, 1073, 1128, 1131, 1174, 1217, 1230, 1278, 1308, 1316, 1332, 1348, 1406, 1410, 1421, 1425, 1472, 1475, 1481, 1487, 1701, 1808, 1822, 3068, 3092, 3108, 3123, 3145, 3152, 3152, 3185, 3192, 3247
Zero-point energy: 473 kJ/mol
Entropy at 298.15 K (vibrations below 60 cm^-1 counted as 60): 523.0 J/(mol K)
Rotational constants (GHz): 1.375, 0.342, 0.309

24
C8H10F2O4
C -0.42 -3.69 2.12
C -0.91 -2.46 1.92
C -0.65 -1.71 0.66
O -0.10 -0.42 1.02
C 0.63 0.18 0.07
O 0.86 -0.28 -1.02
C 1.15 1.50 0.59
O 1.68 2.29 -0.46
C 0.75 2.72 -1.34
C 1.38 3.47 -2.47
O -0.43 2.52 -1.19
C -1.92 -1.45 -0.14
F -2.38 -2.63 -0.62
F -2.88 -0.92 0.66
H -0.64 -4.23 3.03
H 0.19 -4.18 1.38
H -1.52 -1.97 2.66
H 0.05 -2.23 0.01
H 1.96 1.32 1.28
H 0.34 2.02 1.10
H 0.61 3.91 -3.09
H 1.97 2.77 -3.06
H 2.05 4.23 -2.09
H -1.76 -0.76 -0.98

**CSC(=O)C(=O)O, C3H4O3S**

Frequencies (harmonic, cm-1): 87, 120, 126, 169, 260, 368, 442, 477, 598, 698, 734, 752, 789, 982, 989, 1053, 1233, 1360, 1406, 1471, 1477, 1701, 1852, 3067, 3169, 3171, 3671
Zero-point energy: 193 kJ/mol
Entropy at 298.15 K (vibrations below 60 cm^-1 counted as 60): 363.0 J/(mol K)
Rotational constants (GHz): 4.591, 1.568, 1.177

11
C3H4O3S
C -1.38 0.44 1.59
S -0.31 1.28 0.40
C 0.32 -0.14 -0.37
O 0.04 -1.29 -0.11
C 1.32 0.17 -1.49
O 1.63 1.28 -1.80
O 1.78 -0.94 -2.07
H -2.12 -0.15 1.07
H -0.79 -0.20 2.23
H -1.85 1.22 2.17
H 1.36 -1.68 -1.62

**CN(CS(=O)(=O)[C@H]1c2ccnc(F)c2[C@H](F)[C@H]1Cl)B(O)O, C10H12BClF2N2O4S**

Frequencies (harmonic, cm-1): 35, 42, 54, 67, 90, 100, 115, 126, 138, 151, 181, 185, 203, 236, 245, 256, 267, 297, 324, 337, 368, 402, 417, 466, 468, 482, 497, 520, 532, 553, 560, 580, 590, 639, 663, 669, 726, 739, 755, 774, 804, 852, 873, 889, 926, 989, 994, 995, 1028, 1032, 1068, 1085, 1104, 1119, 1162, 1167, 1171, 1196, 1209, 1228, 1255, 1264, 1283, 1285, 1299, 1311, 1322, 1328, 1349, 1372, 1384, 1417, 1457, 1473, 1480, 1500, 1502, 1514, 1547, 1631, 1659, 3033, 3040, 3096, 3106, 3111, 3112, 3141, 3176, 3196, 3228, 3832, 3885
Zero-point energy: 624 kJ/mol
Entropy at 298.15 K (vibrations below 60 cm^-1 counted as 60): 606.8 J/(mol K)
Rotational constants (GHz): 0.446, 0.192, 0.164

33
C10H12BClF2N2O4S
C 0.85 -0.35 3.61
N -0.26 0.08 2.77
C -0.88 -0.95 2.01
S -0.06 -1.31 0.43
O 1.34 -1.49 0.71
O -0.80 -2.32 -0.25
C -0.17 0.22 -0.54
C 0.80 0.06 -1.69
C 2.18 0.18 -1.70
C 2.81 -0.06 -2.91
N 2.17 -0.41 -4.04
C 0.87 -0.52 -3.98
F 0.25 -0.88 -5.10
C 0.11 -0.29 -2.84
C -1.36 -0.36 -2.61
F -2.08 0.28 -3.60
C -1.49 0.43 -1.30
Cl -3.01 0.10 -0.44
B -0.73 1.42 2.79
O -1.78 1.89 2.04
O -0.08 2.31 3.60
H 1.68 -0.73 3.01
H 0.52 -1.14 4.29
H 1.19 0.49 4.20
H -1.92 -0.75 1.77
H -0.82 -1.92 2.51
H 0.08 1.04 0.13
H 2.74 0.42 -0.81
H 3.89 0.01 -2.99
H -1.74 -1.37 -2.52
H -1.54 1.49 -1.58
H -2.25 1.27 1.48
H -0.49 3.18 3.55

**O=C(O)c1ccc(S)s1, C5H4O2S2**

Frequencies (harmonic, cm-1): 70, 94, 111, 137, 246, 262, 329, 461, 466, 496, 566, 592, 654, 723, 762, 763, 837, 925, 956, 1016, 1075, 1106, 1195, 1240, 1338, 1393, 1469, 1571, 1797, 2687, 3226, 3239, 3780
Zero-point energy: 213 kJ/mol
Entropy at 298.15 K (vibrations below 60 cm^-1 counted as 60): 395.8 J/(mol K)
Rotational constants (GHz): 3.544, 0.665, 0.562

13
C5H4O2S2
O 2.63 0.48 1.43
C 1.47 0.21 1.57
O 0.89 0.05 2.78
C 0.52 0.00 0.47
C 0.83 0.12 -0.86
C -0.29 -0.10 -1.70
C -1.43 -0.39 -0.98
S -3.00 -0.80 -1.64
S -1.13 -0.41 0.71
H 1.58 0.20 3.43
H 1.82 0.38 -1.20
H -0.28 -0.05 -2.77
H -3.64 0.30 -1.23

**CC(=O)NC[C@H]1N[C@]2(C(N)=O)CC[C@H]2CS1, C10H17N3O2S**

Frequencies (harmonic, cm-1): 39, 42, 70, 95, 109, 128, 149, 193, 210, 235, 252, 268, 309, 334, 356, 373, 418, 428, 431, 471, 484, 504, 545, 572, 613, 618, 644, 671, 709, 726, 752, 775, 815, 818, 847, 876, 907, 935, 980, 996, 1009, 1039, 1063, 1071, 1077, 1104, 1123, 1141, 1158, 1163, 1188, 1222, 1236, 1254, 1269, 1273, 1278, 1299, 1322, 1337, 1352, 1390, 1398, 1409, 1411, 1472, 1480, 1480, 1485, 1494, 1498, 1519, 1577, 1653, 1710, 1734, 3044, 3058, 3059, 3071, 3072, 3074, 3089, 3130, 3138, 3140, 3141, 3155, 3167, 3524, 3566, 3653, 3699
Zero-point energy: 731 kJ/mol
Entropy at 298.15 K (vibrations below 60 cm^-1 counted as 60): 524.1 J/(mol K)
Rotational constants (GHz): 0.821, 0.390, 0.345

33
C10H17N3O2S
C -4.11 -0.00 0.13
C -2.84 -0.00 0.93
O -2.34 -1.05 1.35
N -2.27 1.20 1.14
C -1.02 1.38 1.86
C 0.24 1.10 1.06
N 0.55 -0.32 1.04
C 1.30 -0.70 -0.14
C 0.47 -1.14 -1.35
N -0.70 -1.77 -1.09
O 0.89 -1.04 -2.49
C 2.52 -1.67 -0.05
C 3.32 -0.67 -0.94
C 2.31 0.41 -0.49
C 1.75 1.57 -1.27
S 0.07 1.90 -0.60
H -4.86 -0.59 0.67
H -3.92 -0.50 -0.82
H -4.50 0.99 -0.06
H -2.67 2.00 0.68
H -1.03 0.72 2.73
H -1.00 2.41 2.21
H 1.06 1.63 1.56
H -0.29 -0.86 1.20
H -1.19 -1.71 -0.21
H -1.22 -2.06 -1.89
H 2.89 -1.69 0.97
H 2.38 -2.68 -0.42
H 3.22 -0.91 -1.99
H 4.36 -0.50 -0.68
H 2.67 0.77 0.48
H 1.60 1.31 -2.32
H 2.36 2.46 -1.20